Bond strengths, calculated (gas phase, 298.15 K, ±2 kJ/mol)

O=C(Cc1ccccc1)NCCO

bond	radicals formed	bond dissociation enthalpy (kJ/mol)
C-H	O=C(Cc1cc[c]cc1)NCCO + [H]	473.2
C-H	O=C(Cc1[c]cccc1)NCCO + [H]	472.5
C-H	O=C(Cc1c[c]ccc1)NCCO + [H]	472.1
N-H	O=C(Cc1ccccc1)[N]CCO + [H]	453.7
O-H	[O]CCNC(=O)Cc1ccccc1 + [H]	444.2
C-C	[CH2]C(=O)NCCO + [c]1ccccc1	420.5
C-N	[NH]C(=O)Cc1ccccc1 + [CH2]CO	416.9
C-N	O=[C]Cc1ccccc1 + [NH]CCO	413.0
C-O	[CH2]CNC(=O)Cc1ccccc1 + [OH]	406.0
C-H	O=C(Cc1ccccc1)N[CH]CO + [H]	393.2
C-H	O=C(Cc1ccccc1)NC[CH]O + [H]	387.1
C-H	O=C([CH]c1ccccc1)NCCO + [H]	361.7
C-C	[CH2]NC(=O)Cc1ccccc1 + [CH2]O	345.1
C-C	O=[C]NCCO + [CH2]c1ccccc1	325.1

O=C(Cc1ccccc1)NCCc1ccccc1

bond	radicals formed	bond dissociation enthalpy (kJ/mol)
C-H	O=C(Cc1cc[c]cc1)NCCc1ccccc1 + [H]	472.5
C-H	O=C(Cc1ccccc1)NCCc1cc[c]cc1 + [H]	471.9
C-H	O=C(Cc1ccccc1)NCCc1c[c]ccc1 + [H]	471.2
C-H	O=C(Cc1[c]cccc1)NCCc1ccccc1 + [H]	471.2
C-H	O=C(Cc1c[c]ccc1)NCCc1ccccc1 + [H]	471.0
C-H	O=C(Cc1ccccc1)NCCc1[c]cccc1 + [H]	469.9
N-H	O=C(Cc1ccccc1)[N]CCc1ccccc1 + [H]	457.7
C-C	[CH2]CNC(=O)Cc1ccccc1 + [c]1ccccc1	442.9
C-C	[CH2]C(=O)NCCc1ccccc1 + [c]1ccccc1	424.0
C-N	O=[C]Cc1ccccc1 + [NH]CCc1ccccc1	420.9
C-N	[NH]C(=O)Cc1ccccc1 + [CH2]Cc1ccccc1	419.1
C-H	O=C(Cc1ccccc1)N[CH]Cc1ccccc1 + [H]	391.7
C-H	O=C(Cc1ccccc1)NC[CH]c1ccccc1 + [H]	376.4
C-H	O=C([CH]c1ccccc1)NCCc1ccccc1 + [H]	364.8
C-C	O=[C]NCCc1ccccc1 + [CH2]c1ccccc1	326.4
C-C	[CH2]NC(=O)Cc1ccccc1 + [CH2]c1ccccc1	308.1

O=C(Cc1ccccc1)NCCl

bond	radicals formed	bond dissociation enthalpy (kJ/mol)
C-H	O=C(Cc1cc[c]cc1)NCCl + [H]	473.3
C-H	O=C(Cc1c[c]ccc1)NCCl + [H]	472.1
C-H	O=C(Cc1[c]cccc1)NCCl + [H]	472.0
N-H	O=C(Cc1ccccc1)[N]CCl + [H]	462.9
C-C	[CH2]C(=O)NCCl + [c]1ccccc1	425.8
C-N	O=[C]Cc1ccccc1 + [NH]CCl	408.6
C-N	[NH]C(=O)Cc1ccccc1 + [CH2]Cl	401.4
C-H	O=C(Cc1ccccc1)N[CH]Cl + [H]	396.4
C-H	O=C([CH]c1ccccc1)NCCl + [H]	369.3
C-Cl	[CH2]NC(=O)Cc1ccccc1 + [Cl]	326.9
C-C	O=[C]NCCl + [CH2]c1ccccc1	325.9

O=C(Cc1ccccc1)NCS

bond	radicals formed	bond dissociation enthalpy (kJ/mol)
C-H	O=C(Cc1cc[c]cc1)NCS + [H]	473.1
C-H	O=C(Cc1[c]cccc1)NCS + [H]	472.4
C-H	O=C(Cc1c[c]ccc1)NCS + [H]	471.9
N-H	O=C(Cc1ccccc1)[N]CS + [H]	454.9
C-C	[CH2]C(=O)NCS + [c]1ccccc1	418.7
C-N	O=[C]Cc1ccccc1 + [NH]CS	411.0
C-H	O=C(Cc1ccccc1)N[CH]S + [H]	384.8
C-N	[NH]C(=O)Cc1ccccc1 + [CH2]S	383.9
C-H	O=C([CH]c1ccccc1)NCS + [H]	371.4
S-H	O=C(Cc1ccccc1)NC[S] + [H]	370.3
C-C	O=[C]NCS + [CH2]c1ccccc1	325.6
C-S	[CH2]NC(=O)Cc1ccccc1 + [SH]	288.8

O=C(Cc1ccccc1)NCc1ccccc1

bond	radicals formed	bond dissociation enthalpy (kJ/mol)
C-H	O=C(Cc1cc[c]cc1)NCc1ccccc1 + [H]	472.7
C-H	O=C(Cc1[c]cccc1)NCc1ccccc1 + [H]	472.1
C-H	O=C(Cc1ccccc1)NCc1cc[c]cc1 + [H]	471.7
C-H	O=C(Cc1c[c]ccc1)NCc1ccccc1 + [H]	471.5
C-H	O=C(Cc1ccccc1)NCc1c[c]ccc1 + [H]	470.7
C-H	O=C(Cc1ccccc1)NCc1[c]cccc1 + [H]	470.4
N-H	O=C(Cc1ccccc1)[N]Cc1ccccc1 + [H]	447.2
C-C	[CH2]C(=O)NCc1ccccc1 + [c]1ccccc1	420.2
C-N	O=[C]Cc1ccccc1 + [NH]Cc1ccccc1	413.7
C-C	[CH2]NC(=O)Cc1ccccc1 + [c]1ccccc1	402.6
C-H	O=C([CH]c1ccccc1)NCc1ccccc1 + [H]	371.8
C-N	[NH]C(=O)Cc1ccccc1 + [CH2]c1ccccc1	355.7
C-H	O=C(Cc1ccccc1)N[CH]c1ccccc1 + [H]	342.4
C-C	O=[C]NCc1ccccc1 + [CH2]c1ccccc1	321.9

O=C(Cc1cccs1)NC[SiH3]

bond	radicals formed	bond dissociation enthalpy (kJ/mol)
C-H	O=C(Cc1cc[c]s1)NC[SiH3] + [H]	492.7
C-H	O=C(Cc1c[c]cs1)NC[SiH3] + [H]	483.5
C-H	O=C(Cc1[c]ccs1)NC[SiH3] + [H]	483.1
C-C	[CH2]C(=O)NC[SiH3] + [c]1cccs1	440.9
N-H	O=C(Cc1cccs1)[N]C[SiH3] + [H]	429.3
C-N	O=[C]Cc1cccs1 + [NH]C[SiH3]	398.6
Si-H	O=C(Cc1cccs1)NC[SiH2] + [H]	386.1
C-N	[NH]C(=O)Cc1cccs1 + [CH2][SiH3]	385.0
C-H	O=C(Cc1cccs1)N[CH][SiH3] + [H]	368.4
C-H	O=C([CH]c1cccs1)NC[SiH3] + [H]	358.7
C-Si	[CH2]NC(=O)Cc1cccs1 + [SiH3]	321.0
C-C	O=[C]NC[SiH3] + [CH2]c1cccs1	309.8

O=C(O)CC(=O)NCCO

bond	radicals formed	bond dissociation enthalpy (kJ/mol)
O-H	[O]C(=O)CC(=O)NCCO + [H]	469.2
C-O	O=[C]CC(=O)NCCO + [OH]	462.9
N-H	O=C(O)CC(=O)[N]CCO + [H]	457.0
O-H	[O]CCNC(=O)CC(=O)O + [H]	448.4
C-N	[NH]C(=O)CC(=O)O + [CH2]CO	422.2
C-N	O=[C]CC(=O)O + [NH]CCO	420.6
C-O	[CH2]CNC(=O)CC(=O)O + [OH]	405.2
C-H	O=C(O)[CH]C(=O)NCCO + [H]	395.3
C-H	O=C(O)CC(=O)N[CH]CO + [H]	392.5
C-H	O=C(O)CC(=O)NC[CH]O + [H]	387.8
C-C	O=[C]O + [CH2]C(=O)NCCO	375.6
C-C	[CH2]C(=O)O + O=[C]NCCO	357.0
C-C	[CH2]NC(=O)CC(=O)O + [CH2]O	348.7

O=C(O)CC(=O)NCCc1ccccc1

bond	radicals formed	bond dissociation enthalpy (kJ/mol)
C-H	O=C(O)CC(=O)NCCc1cc[c]cc1 + [H]	473.0
C-H	O=C(O)CC(=O)NCCc1c[c]ccc1 + [H]	472.4
C-H	O=C(O)CC(=O)NCCc1[c]cccc1 + [H]	471.9
O-H	[O]C(=O)CC(=O)NCCc1ccccc1 + [H]	465.7
N-H	O=C(O)CC(=O)[N]CCc1ccccc1 + [H]	464.3
C-O	O=[C]CC(=O)NCCc1ccccc1 + [OH]	462.9
C-C	[CH2]CNC(=O)CC(=O)O + [c]1ccccc1	439.4
C-N	O=[C]CC(=O)O + [NH]CCc1ccccc1	425.8
C-N	[NH]C(=O)CC(=O)O + [CH2]Cc1ccccc1	421.7
C-H	O=C(O)CC(=O)N[CH]Cc1ccccc1 + [H]	393.6
C-H	O=C(O)[CH]C(=O)NCCc1ccccc1 + [H]	388.7
C-H	O=C(O)CC(=O)NC[CH]c1ccccc1 + [H]	381.0
C-C	O=[C]O + [CH2]C(=O)NCCc1ccccc1	376.4
C-C	[CH2]C(=O)O + O=[C]NCCc1ccccc1	355.5
C-C	[CH2]NC(=O)CC(=O)O + [CH2]c1ccccc1	308.9